Bonds broken and formed (calculated, isolated molecules, 298.15 K, bond dissociation enthalpies in kcal/mol, from a machine-learned potential, ±0.5 kcal/mol)

CC#CC1OCOO1 + C (methane) → CC (ethane) + C#CC1OCOO1; broken C-C in CC#CC1OCOO1 126.9, C-H in C (methane) 104.7; formed C-C in CC (ethane) 90.0, C-H in C#CC1OCOO1 133.3; ΔH 231.6 - 223.3 = 8.3 kcal/mol